Geometry (calculated, isolated molecules, Å, at the energy minimum)

30
C12H16O2
C -2.26 1.45 0.38
C 2.71 -2.87 1.30
H -1.30 3.87 -1.33
H -0.70 -2.69 -1.04
C -0.30 -1.72 -0.76
H 2.44 -2.25 -0.71
H 1.46 -3.61 -0.22
H -1.62 1.15 1.21
H 0.15 -2.07 1.29
H -2.50 3.49 1.34
H 1.84 -0.19 1.50
C -1.43 1.64 -0.91
H 1.19 1.74 0.25
C 0.77 0.78 -0.02
H -1.36 -0.75 -2.29
O 2.45 -2.58 2.44
C 1.14 -0.30 0.68
H 0.29 1.16 -2.05
H -3.13 0.79 0.34
C -0.66 -0.64 -1.46
O 3.86 -3.48 0.95
C -0.21 0.76 -1.16
C -2.51 2.98 0.38
C -1.27 3.13 -0.53
H -2.09 1.57 -1.78
H -0.37 3.30 0.07
C 1.83 -2.63 0.10
H 4.35 -3.62 1.77
C 0.65 -1.69 0.39
H -3.42 3.24 -0.15

Structure: O=C(O)C[C@H]1C=C[C@H](C2CCC2)C=C1

33
C13H17NO2
O 1.41 2.46 -1.31
H -4.05 -1.03 -1.29
H -2.17 0.56 2.22
H 3.09 -0.52 0.82
C -2.56 0.49 -1.62
C -0.44 2.25 1.00
H -1.03 2.00 -1.65
C -1.64 1.35 -1.03
H 1.65 2.33 1.47
C 1.51 1.60 -0.48
C -1.48 1.38 0.36
N 1.67 -1.77 0.06
H 1.56 0.18 2.45
H 2.90 -2.02 -1.66
H -3.80 -0.97 1.17
H 0.48 -1.37 -1.65
C -3.33 -0.36 -0.83
H -0.40 3.22 0.50
C 2.07 -0.46 0.45
H -0.70 2.42 2.04
O 2.14 0.44 -0.71
H 2.43 -3.50 -0.81
H -0.39 -1.35 -0.11
C 1.14 0.23 1.45
C 0.98 1.65 0.94
C -3.20 -0.32 0.55
H 0.18 -0.29 1.47
C -2.28 0.54 1.14
H 0.14 -2.89 -0.79
H -2.66 0.47 -2.69
H 3.65 -2.44 -0.11
C 0.41 -1.84 -0.66
C 2.72 -2.46 -0.68

Structure: CN(C)[C@@H]1C[C@H](Cc2ccccc2)C(=O)O1

36
C12H12ClN7O4
C 2.43 0.09 -1.65
O 0.55 0.54 1.87
C -3.23 -0.94 -3.41
O 2.67 1.71 -3.35
H 1.56 -0.92 3.76
H 1.76 0.07 0.32
O 1.58 2.35 -1.51
C -2.04 -0.90 -0.12
C 2.15 1.50 -2.14
C -2.36 -0.90 -1.47
C -1.39 -0.68 -2.42
Cl -3.27 -1.18 1.05
N -0.10 -0.46 -2.15
H 2.48 2.63 -3.58
C -0.71 -0.69 0.21
H 0.65 2.60 0.07
C -0.27 -0.65 1.65
N -0.83 3.61 1.12
C 0.92 -1.78 3.57
C -0.17 1.67 1.81
H 3.46 0.07 -1.29
C 0.54 -1.85 2.09
N -1.14 2.04 2.61
N 1.56 -0.32 -0.58
H -0.08 -2.73 1.91
H 2.35 -0.59 -2.49
C 0.22 -0.48 -0.86
H -4.04 -1.03 -4.10
N -1.99 -0.70 -3.68
O -3.56 -1.07 -2.09
H 0.03 -1.69 4.19
N -1.53 3.26 2.15
H 1.46 -2.68 3.87
N 0.04 2.61 0.88
H 1.43 -1.95 1.47
H -1.14 -0.55 2.29

Structure: CC[C@@H](Oc1nnn[nH]1)c1c(NCC(=O)O)nc2ncoc2c1Cl

30
C9H18N2O
H -0.80 -0.06 1.53
H -0.23 1.99 2.16
H -0.99 3.50 1.66
H -0.20 -1.52 -2.71
H -0.80 -1.97 0.17
H 1.05 -0.30 -2.60
H -1.78 3.84 -0.38
H 1.45 -4.01 0.29
N -1.00 2.01 0.20
H 0.82 1.31 -0.58
H -1.88 2.60 -1.62
C -0.36 2.68 1.33
H -0.32 3.38 -1.28
O 1.98 -2.19 -1.11
C -0.75 0.20 -1.49
C 0.27 -0.80 -2.03
H 0.63 3.09 1.06
H 0.94 0.15 1.43
C 0.20 -1.57 0.38
C 0.94 -1.60 -0.93
H 0.31 -2.33 2.37
C -0.16 0.91 -0.28
H -1.00 0.90 -2.28
H -1.68 -0.29 -1.20
C 0.85 -2.45 1.43
H 1.06 -4.45 1.81
N 0.78 -3.85 1.04
C 0.06 -0.11 0.86
H 1.88 -2.09 1.60
C -1.25 3.00 -0.83

Structure: CN(C)[C@@H]1CCC(=O)[C@@H](CN)C1

18
C7H9NO
C 0.35 -0.17 0.12
H 1.49 -0.17 1.92
C -1.33 -1.89 -0.40
H -0.86 0.15 -3.05
C 0.77 1.83 1.57
O -2.02 -2.86 -0.14
H 0.59 2.52 0.74
H -0.28 -1.70 1.47
H 2.26 0.65 0.57
H 1.48 2.31 2.25
C 1.31 0.49 1.07
H 0.76 1.24 -1.51
C -0.38 -1.26 0.49
H -0.17 1.69 2.10
C -0.69 -0.20 -2.04
N -1.41 -1.29 -1.65
H -2.07 -1.72 -2.29
C 0.19 0.38 -1.19

Structure: CCc1cc[nH]c(=O)c1